# Bond dissociation enthalpies of C=CC(=C)c1ccc(C(F)(F)F)cc1 (calculated, isolated molecules, 298.15 K, ±2 kJ/mol)

bond	radicals formed	bond dissociation enthalpy (kJ/mol)
C-H	C=[C]C(=C)c1ccc(C(F)(F)F)cc1 + [H] (hydrogen atom)	422
C-C	C=[C]C=C + FC(F)(F)c1cc[c]cc1	440
C-C	[CH]=C (vinyl radical) + C=[C]c1ccc(C(F)(F)F)cc1	443
C-C	C=CC(=C)c1cc[c]cc1 + F[C](F)F	464
C-H	[CH]=CC(=C)c1ccc(C(F)(F)F)cc1 + [H] (hydrogen atom)	464
C-H	[CH]=C(C=C)c1ccc(C(F)(F)F)cc1 + [H] (hydrogen atom)	470
C-H	C=CC(=C)c1[c]cc(C(F)(F)F)cc1 + [H] (hydrogen atom)	476
C-H	C=CC(=C)c1c[c]c(C(F)(F)F)cc1 + [H] (hydrogen atom)	477
C-F	C=CC(=C)c1ccc([C](F)F)cc1 + [F] (fluorine atom)	495